**Conformers (computed, gas phase, atoms numbered as in the SMILES, hydrogens last, from a machine-learned potential, ±0.1 kcal/mol)**

CC(=O)O[C@@H](CC1CC1)C(F)F:

conformer  shape                                                                                         energy above the lowest (kcal/mol)
1          C1-C2-O4-C5 -178°; C2-O4-C5-C6 157°; O4-C5-C6-C7 -68°; C5-C6-C7-C8 -83°; O4-C5-C10-F11 176°   0.00
2          C1-C2-O4-C5 -177°; C2-O4-C5-C6 154°; O4-C5-C6-C7 -69°; C5-C6-C7-C8 156°; O4-C5-C10-F11 -67°   0.42
3          C1-C2-O4-C5 -180°; C2-O4-C5-C6 83°; O4-C5-C6-C7 -160°; C5-C6-C7-C8 147°; O4-C5-C10-F11 -176°  1.04
4          C1-C2-O4-C5 -180°; C2-O4-C5-C6 84°; O4-C5-C6-C7 64°; C5-C6-C7-C8 -82°; O4-C5-C10-F11 68°      1.14
5          C1-C2-O4-C5 -177°; C2-O4-C5-C6 156°; O4-C5-C6-C7 -169°; C5-C6-C7-C8 150°; O4-C5-C10-F11 172°  1.31

O=C(Cc1ccc([N+](=O)[O-])cc1)O/N=C/Cl:

conformer  shape                                                                                         energy above the lowest (kcal/mol)
1          O1-C2-C3-C4 101°; C2-C3-C4-C5 -61°; C6-C7-N8-O9 1°; O1-C2-O13-N14 179°; C2-O13-N14-C15 176°   0.00
2          O1-C2-C3-C4 101°; C2-C3-C4-C5 117°; C6-C7-N8-O9 -1°; O1-C2-O13-N14 178°; C2-O13-N14-C15 173°  0.00
3          O1-C2-C3-C4 87°; C2-C3-C4-C5 111°; C6-C7-N8-O9 179°; O1-C2-O13-N14 -3°; C2-O13-N14-C15 178°   0.49
4          O1-C2-C3-C4 86°; C2-C3-C4-C5 123°; C6-C7-N8-O9 1°; O1-C2-O13-N14 -2°; C2-O13-N14-C15 179°     0.52
5          O1-C2-C3-C4 0°; C2-C3-C4-C5 90°; C6-C7-N8-O9 180°; O1-C2-O13-N14 180°; C2-O13-N14-C15 -180°   0.66

O=C(Cc1ccc([N+](=O)[O-])cc1)O/N=C\Cl:

conformer  shape                                                                                           energy above the lowest (kcal/mol)
1          O1-C2-C3-C4 102°; C2-C3-C4-C5 -89°; C6-C7-N8-O9 -180°; O1-C2-O13-N14 -1°; C2-O13-N14-C15 -176°  0.00
2          O1-C2-C3-C4 -100°; C2-C3-C4-C5 78°; C6-C7-N8-O9 0°; O1-C2-O13-N14 1°; C2-O13-N14-C15 174°       0.04
3          O1-C2-C3-C4 -94°; C2-C3-C4-C5 -104°; C6-C7-N8-O9 178°; O1-C2-O13-N14 1°; C2-O13-N14-C15 176°    0.06
4          O1-C2-C3-C4 -92°; C2-C3-C4-C5 66°; C6-C7-N8-O9 180°; O1-C2-O13-N14 3°; C2-O13-N14-C15 179°      0.09
5          O1-C2-C3-C4 38°; C2-C3-C4-C5 109°; C6-C7-N8-O9 177°; O1-C2-O13-N14 2°; C2-O13-N14-C15 -177°     0.43

C[C@@H](C[S@](C)=O)OC(=O)CCF:

conformer  shape                                                                                      energy above the lowest (kcal/mol)
1          C1-C2-C3-S4 74°; C2-C3-S4-C5 -170°; C1-C2-O7-C8 167°; C2-O7-C8-O9 -8°; O7-C8-C10-C11 40°   0.00
2          C1-C2-C3-S4 -178°; C2-C3-S4-C5 57°; C1-C2-O7-C8 132°; C2-O7-C8-O9 -5°; O7-C8-C10-C11 -78°  0.31
3          C1-C2-C3-S4 -77°; C2-C3-S4-C5 -179°; C1-C2-O7-C8 160°; C2-O7-C8-O9 1°; O7-C8-C10-C11 146°  0.54
4          C1-C2-C3-S4 -76°; C2-C3-S4-C5 -178°; C1-C2-O7-C8 159°; C2-O7-C8-O9 2°; O7-C8-C10-C11 178°  0.60
5          C1-C2-C3-S4 -171°; C2-C3-S4-C5 175°; C1-C2-O7-C8 80°; C2-O7-C8-O9 0°; O7-C8-C10-C11 -149°  0.75

COc1ccc(CN(C=O)C[Si](C)(C)C)cc1:

conformer  shape                                                                                         energy above the lowest (kcal/mol)
1          C1-O2-C3-C4 0°; C5-C6-C7-N8 66°; C6-C7-N8-C9 -122°; C7-N8-C9-O10 -176°; C7-N8-C11-Si12 -107°  0.00
2          C1-O2-C3-C4 1°; C5-C6-C7-N8 -122°; C6-C7-N8-C9 -113°; C7-N8-C9-O10 177°; C7-N8-C11-Si12 93°   0.51
3          C1-O2-C3-C4 2°; C5-C6-C7-N8 58°; C6-C7-N8-C9 -113°; C7-N8-C9-O10 177°; C7-N8-C11-Si12 93°     0.60
4          C1-O2-C3-C4 2°; C5-C6-C7-N8 133°; C6-C7-N8-C9 122°; C7-N8-C9-O10 176°; C7-N8-C11-Si12 -81°    0.66

CC(=O)N/C=C/C=C/C=C/c1ccc(Cl)cc1:

conformer  shape                                                                                            energy above the lowest (kcal/mol)
1          C1-C2-N4-C5 180°; C2-N4-C5-C6 -179°; C5-C6-C7-C8 -180°; C7-C8-C9-C10 180°; C9-C10-C11-C12 -6°    0.00
2          C1-C2-N4-C5 0°; C2-N4-C5-C6 180°; C5-C6-C7-C8 -180°; C7-C8-C9-C10 -179°; C9-C10-C11-C12 -173°    1.39
3          C1-C2-N4-C5 177°; C2-N4-C5-C6 1°; C5-C6-C7-C8 -179°; C7-C8-C9-C10 -180°; C9-C10-C11-C12 1°       1.87
4          C1-C2-N4-C5 178°; C2-N4-C5-C6 180°; C5-C6-C7-C8 -179°; C7-C8-C9-C10 24°; C9-C10-C11-C12 15°      3.33
5          C1-C2-N4-C5 178°; C2-N4-C5-C6 -179°; C5-C6-C7-C8 -180°; C7-C8-C9-C10 -12°; C9-C10-C11-C12 -176°  3.44